## Proton affinities (calculated, isolated molecules, 298.15 K, ±0.02 eV)

### CC(C)n1cnnn1

ion formed: atom | proton affinity (eV)
CC(C)n1c[nH+]nn1: N | 9.208
CC(C)n1cn[nH+]n1: N | 9.173
CC(C)n1cnn[nH+]1: N | 8.529

### CC(C[N+](=O)[O-])N(C)C

CC(C[N+](=O)[O-])[NH+](C)C: N | 9.809

### C1NCC2OCOC2N1

C1NC2OCOC2C[NH2+]1: N | 9.760
C1NCC2OCOC2[NH2+]1: N | 9.681
C1NCC2[OH+]COC2N1: O | 8.803